**Proton affinities of CC(CCC#N)OC(=O)CS, calculated (gas phase, 298.15 K, from a machine-learned potential, ±0.5 kcal/mol)**

| ion formed | atom | proton affinity (kcal/mol) |
| --- | --- | --- |
| CC(CCC#N)OC(=[OH+])CS | O | 202.0 |
| CC(CCC#N)OC(=O)C[SH2+] | S | 198.3 |
| CC(CCC#[NH+])OC(=O)CS | N | 193.9 |
| CC(CCC#N)[OH+]C(=O)CS | O | 186.9 |